**Calculated reaction enthalpies from bond strengths (gas phase, 298.15 K, bond dissociation enthalpies in kcal/mol, ±0.5 kcal/mol)**

C=CC(SC#N)C1CO1 + hydrogen bromide (Br) -> C=CBr + N#CSCC1CO1
Broken: C-C in C=CC(SC#N)C1CO1 94.9, Br-H in hydrogen bromide (Br) 87.2
Formed: C-Br in C=CBr 79.8, C-H in N#CSCC1CO1 95.0
ΔH = 182.1 - 174.8 = 7.3 kcal/mol